**Vibrations, calculated (gas phase, harmonic)**

Cc1ccc(N2C=CC=CC2)cc1, C12H13N

Frequencies (harmonic, cm-1): 27, 55, 76, 111, 172, 207, 287, 313, 356, 358, 422, 448, 525, 535, 568, 594, 650, 698, 711, 723, 749, 817, 826, 837, 934, 945, 951, 958, 969, 977, 1004, 1010, 1021, 1034, 1065, 1076, 1141, 1156, 1194, 1209, 1248, 1267, 1290, 1327, 1346, 1359, 1374, 1418, 1428, 1449, 1474, 1496, 1504, 1516, 1560, 1616, 1625, 1667, 1687, 2907, 3036, 3082, 3102, 3124, 3171, 3172, 3183, 3197, 3202, 3208, 3210, 3233
Zero-point energy: 137.5 kcal/mol
Entropy at 298.15 K (vibrations below 60 cm^-1 counted as 60): 442.1 J/(mol K)
Rotational constants (GHz): 2.718, 0.412, 0.368

CSc1ncccc1S, C6H7NS2

Frequencies (harmonic, cm-1): 79, 124, 161, 179, 218, 244, 259, 373, 410, 441, 493, 526, 661, 745, 748, 783, 799, 939, 958, 983, 987, 991, 1062, 1084, 1150, 1177, 1256, 1277, 1359, 1422, 1464, 1466, 1481, 1593, 1612, 2676, 3062, 3161, 3168, 3183, 3192, 3217
Zero-point energy: 73.1 kcal/mol
Entropy at 298.15 K (vibrations below 60 cm^-1 counted as 60): 395.8 J/(mol K)
Rotational constants (GHz): 1.495, 1.203, 0.671

C=C(C)[SiH2]CCN, C5H13NSi

Frequencies (harmonic, cm-1): 61, 71, 106, 159, 180, 222, 251, 292, 360, 396, 414, 582, 612, 666, 705, 714, 779, 859, 894, 930, 952, 954, 965, 1000, 1025, 1071, 1116, 1132, 1195, 1252, 1298, 1350, 1409, 1424, 1441, 1444, 1490, 1505, 1526, 1651, 1665, 2224, 2227, 2974, 3022, 3024, 3069, 3077, 3092, 3106, 3111, 3203, 3496, 3583
Zero-point energy: 107.7 kcal/mol
Entropy at 298.15 K (vibrations below 60 cm^-1 counted as 60): 406.3 J/(mol K)
Rotational constants (GHz): 2.650, 1.494, 1.250

OCC[C@H]1CN[C@H](S)C[C@@H]1/C=N\O, C8H16N2O2S

Frequencies (harmonic, cm-1): 19, 43, 60, 91, 127, 170, 182, 222, 227, 251, 276, 296, 320, 343, 350, 416, 436, 472, 480, 516, 572, 599, 694, 736, 791, 833, 865, 900, 910, 922, 930, 964, 977, 1001, 1057, 1071, 1099, 1114, 1125, 1139, 1150, 1179, 1195, 1210, 1248, 1264, 1293, 1304, 1333, 1336, 1341, 1353, 1361, 1373, 1392, 1402, 1410, 1417, 1424, 1476, 1480, 1485, 1503, 1526, 1709, 2695, 2925, 2940, 3017, 3030, 3034, 3039, 3062, 3067, 3094, 3101, 3107, 3151, 3535, 3839, 3846
Zero-point energy: 154.7 kcal/mol
Entropy at 298.15 K (vibrations below 60 cm^-1 counted as 60): 497.2 J/(mol K)
Rotational constants (GHz): 0.827, 0.437, 0.314

C#CC/C=C\C=C/C(C)=O, C9H10O

Frequencies (harmonic, cm-1): 21, 36, 43, 122, 128, 174, 218, 285, 305, 322, 390, 452, 515, 566, 610, 646, 656, 716, 749, 822, 842, 932, 957, 982, 999, 1004, 1033, 1045, 1125, 1208, 1232, 1256, 1292, 1320, 1391, 1399, 1469, 1476, 1484, 1485, 1628, 1681, 1745, 2178, 3042, 3042, 3108, 3111, 3158, 3167, 3170, 3178, 3226, 3464
Zero-point energy: 100.9 kcal/mol
Entropy at 298.15 K (vibrations below 60 cm^-1 counted as 60): 438.8 J/(mol K)
Rotational constants (GHz): 4.535, 0.453, 0.437

c1cc(NCC2(OCc3nc4c(o3)SCCC4)CCC2)ccn1, C17H21N3O2S

Frequencies (harmonic, cm-1): 19, 33, 40, 55, 84, 87, 102, 114, 137, 166, 194, 204, 208, 247, 252, 268, 292, 305, 335, 371, 373, 398, 416, 446, 450, 489, 520, 540, 554, 570, 617, 640, 656, 671, 675, 680, 725, 743, 746, 800, 808, 823, 846, 850, 872, 888, 894, 926, 929, 933, 940, 967, 969, 992, 998, 1003, 1022, 1042, 1050, 1068, 1081, 1082, 1110, 1120, 1130, 1159, 1160, 1178, 1180, 1202, 1208, 1211, 1239, 1252, 1256, 1261, 1267, 1268, 1281, 1296, 1302, 1321, 1327, 1344, 1354, 1373, 1386, 1393, 1405, 1416, 1450, 1471, 1475, 1484, 1485, 1490, 1495, 1510, 1515, 1528, 1549, 1600, 1620, 1636, 1651, 3008, 3032, 3046, 3050, 3051, 3056, 3061, 3079, 3083, 3088, 3104, 3120, 3120, 3123, 3136, 3149, 3160, 3166, 3186, 3208, 3569
Zero-point energy: 229.0 kcal/mol
Entropy at 298.15 K (vibrations below 60 cm^-1 counted as 60): 611.2 J/(mol K)
Rotational constants (GHz): 0.393, 0.196, 0.160